Computed positions (Å), a relaxed molecule. Atoms in no particular order

13
C4H3F3O3
C 1.416 0.164 0.482
F -2.128 -1.954 -0.647
O 2.423 1.017 0.241
F -0.347 -1.171 -1.580
H -0.022 1.572 1.157
O 1.570 -0.988 0.781
O -1.650 -0.380 1.458
H 3.243 0.522 0.367
C -1.428 -0.861 -0.862
C -1.041 -0.151 0.452
F -2.167 -0.016 -1.594
C 0.080 0.854 0.346
H 0.050 1.391 -0.601

SMILES: O=C(O)CC(=O)C(F)(F)F